Heats of reaction (calculated, isolated molecules, 298.15 K, ±3 kJ/mol)

| reaction | type | heat of reaction (kJ/mol) | ΔG (kJ/mol) | log10 K |
| --- | --- | --- | --- | --- |
| ethane (CC) + CS(=O)(=O)C(CCO)COC=O ⇌ CC(=O)OCC(CCO)S(C)(=O)=O + methane (C) | reverse of the exchange of groups with methane | -45 | -39 | 6.9 |
| acetic acid (CC(=O)O) + CS(=O)(=O)C(CO)CCO ⇌ CC(=O)OCC(CCO)S(C)(=O)=O + water (O) | reverse of the hydrolysis of the C(=O)-O bond | -10 | 2 | -0.3 |
| CC(=O)OCC(CC=O)S(C)(=O)=O + hydrogen ([H][H]) ⇌ CC(=O)OCC(CCO)S(C)(=O)=O | reverse of the loss of hydrogen from the alcohol | -80 | -38 | 6.7 |
| CC(=O)OCC(C(Cl)CO)S(C)(=O)=O + hydrogen chloride (Cl) ⇌ CC(=O)OCC(CCO)S(C)(=O)=O + chlorine (ClCl) | reverse of the chlorination of a saturated carbon | 116 | 115 | -20.1 |
| C=CC(COC(C)=O)[N+](=O)[O-] + water (O) ⇌ CC(=O)OCC(CCO)[N+](=O)[O-] | reverse of the loss of water | -40 | 6 | -1.0 |
| acetic acid (CC(=O)O) + O=[N+]([O-])C(CO)CCO ⇌ CC(=O)OCC(CCO)[N+](=O)[O-] + water (O) | reverse of the hydrolysis of the C(=O)-O bond | -8 | -4 | 0.6 |
| CC(=O)OCC(CC=O)[N+](=O)[O-] + hydrogen ([H][H]) ⇌ CC(=O)OCC(CCO)[N+](=O)[O-] | reverse of the loss of hydrogen from the alcohol | -74 | -41 | 7.1 |
| CC(CCO)[N+](=O)[O-] + methyl acetate (COC(C)=O) ⇌ CC(=O)OCC(CCO)[N+](=O)[O-] + methane (C) | reverse of the exchange of groups with methane | -12 | -2 | 0.3 |
| COC(=O)CC(CCOC(C)=O)C(N)=O + water (O) ⇌ CC(=O)OCCC(CC(=O)O)C(N)=O + methanol (CO) | reverse of the esterification with methanol | 24 | 17 | -2.9 |
| CCCOC(C)=O + NC(=O)CCC(=O)O ⇌ CC(=O)OCCC(CC(=O)O)C(N)=O + methane (C) | reverse of the exchange of groups with methane | -18 | -7 | 1.1 |
| CC(=O)OCCC(C)C(N)=O + carbon dioxide (O=C=O) ⇌ CC(=O)OCCC(CC(=O)O)C(N)=O | reverse of the loss of carbon dioxide | 32 | 75 | -13.1 |
| acetic acid (CC(=O)O) + NC(=O)C(CCO)CC(=O)O ⇌ CC(=O)OCCC(CC(=O)O)C(N)=O + water (O) | reverse of the hydrolysis of the C(=O)-O bond | -18 | -11 | 2.0 |